Distorted molecules: calculated positions (bohr), relaxed positions (bohr), forces (hartree/bohr, ±0.00018) and work on the way back, half of force times distance (hartree); atoms in the order of the SMILES, hydrogens last

## C#CCC(=O)CCC(=O)C1CC1

{"atoms": ["C", "C", "C", "C", "O", "C", "C", "C", "O", "C", "C", "C", "H", "H", "H", "H", "H", "H", "H", "H", "H", "H", "H", "H"],
 "positions": [[-7.496, -5.015, -1.272], [-5.69, -3.999, -2.216], [-3.453, -2.813, -3.313], [-1.14, -3.026, -1.621], [0.878, -3.677, -2.469], [-1.602, -2.26, 1.159], [0.874, -1.061, 2.154], [1.33, 1.434, 0.844], [-0.087, 2.198, -0.797], [3.585, 2.887, 1.643], [3.415, 5.737, 1.489], [4.956, 4.349, -0.4], [-9.101, -5.906, -0.468], [-3.793, -0.793, -3.572], [-2.997, -3.64, -5.139], [-1.829, -4.114, 2.161], [-3.133, -1.168, 1.371], [2.545, -2.238, 1.861], [0.736, -0.717, 4.184], [4.708, 2.076, 3.142], [1.617, 6.47, 0.864], [4.371, 6.793, 2.946], [4.183, 4.151, -2.277], [6.988, 4.431, -0.256]],
 "relaxed_positions": [[-7.496, -5.015, -1.272], [-5.69, -3.999, -2.216], [-3.453, -2.813, -3.313], [-1.14, -3.026, -1.621], [0.878, -3.677, -2.469], [-1.47, -2.356, 1.141], [0.874, -1.061, 2.154], [1.33, 1.434, 0.844], [-0.087, 2.198, -0.797], [3.585, 2.887, 1.643], [3.415, 5.737, 1.489], [4.956, 4.349, -0.4], [-9.101, -5.906, -0.468], [-3.793, -0.793, -3.572], [-2.997, -3.64, -5.139], [-1.829, -4.114, 2.161], [-3.133, -1.168, 1.371], [2.545, -2.238, 1.861], [0.736, -0.717, 4.184], [4.708, 2.076, 3.142], [1.617, 6.47, 0.864], [4.371, 6.793, 2.946], [4.183, 4.151, -2.277], [6.988, 4.431, -0.256]],
 "forces": [[0.0007, 0.0005, -0.0005], [0.0, -0.0002, -0.0002], [0.0001, -0.0021, -0.0027], [-0.0115, 0.0094, 0.0048], [-0.0028, 0.0007, 0.0077], [0.0929, -0.0689, -0.0097], [-0.0167, 0.0049, -0.0006], [0.0018, 0.0006, 0.0011], [-0.0001, 0.0001, 0.0001], [0.0001, -0.0003, -0.0001], [-0.0004, 0.0004, -0.0003], [0.0007, 0.0, 0.0], [-0.0006, -0.0003, 0.0004], [0.0003, 0.0002, 0.0], [-0.0006, 0.0002, -0.0004], [-0.0045, 0.0162, -0.0058], [-0.0558, 0.0403, 0.0074], [-0.0044, -0.0028, -0.0018], [0.0012, 0.0009, 0.0005], [-0.0002, 0.0002, -0.0002], [0.0002, -0.0002, 0.0002], [0.0001, 0.0001, 0.0001], [0.0, 0.0, 0.0001], [-0.0004, 0.0, -0.0001]],
 "work": [[0.0], [0.0], [0.0], [0.0], [0.0], [0.0095], [0.0], [0.0], [0.0], [0.0], [0.0], [0.0], [0.0], [0.0], [0.0], [0.0], [0.0], [0.0], [0.0], [0.0], [0.0], [0.0], [0.0], [0.0]]}

Sum of the work: 0.0095 hartree. Energy above the relaxed shape: 0.0090 hartree

## CN(C)c1ccc(C=O)o1

{"atoms": ["C", "N", "C", "C", "C", "C", "C", "C", "O", "O", "H", "H", "H", "H", "H", "H", "H", "H", "H"],
 "positions": [[1.453, -0.807, -3.974], [0.628, -1.973, -1.622], [2.028, -4.169, -0.856], [-0.111, -0.546, 0.245], [-0.31, -0.76, 2.799], [-1.363, 1.495, 3.76], [-1.865, 2.937, 1.721], [-3.016, 5.437, 1.581], [-3.378, 6.626, -0.449], [-1.088, 1.844, -0.444], [3.291, 0.14, -3.706], [0.184, 0.627, -4.62], [1.621, -2.18, -5.466], [1.078, -5.26, 0.582], [2.21, -5.369, -2.496], [3.957, -3.625, -0.221], [0.358, -2.382, 3.863], [-1.913, 1.919, 5.762], [-3.71, 6.243, 3.473]],
 "relaxed_positions": [[1.471, -0.789, -3.986], [0.621, -1.995, -1.668], [2.067, -4.179, -0.881], [-0.171, -0.459, 0.243], [-0.271, -0.779, 2.824], [-1.44, 1.441, 3.763], [-1.944, 2.958, 1.738], [-3.057, 5.437, 1.583], [-3.363, 6.641, -0.349], [-1.152, 1.785, -0.44], [3.311, 0.128, -3.749], [0.104, 0.619, -4.582], [1.628, -2.228, -5.443], [1.044, -5.203, 0.58], [2.302, -5.424, -2.497], [3.937, -3.663, -0.155], [0.402, -2.374, 3.881], [-1.851, 1.895, 5.703], [-3.634, 6.189, 3.441]],
 "forces": [[0.015, 0.009, 0.0066], [0.0084, -0.0297, -0.0358], [0.0198, -0.0016, -0.0078], [-0.0358, 0.0757, 0.0182], [0.0171, -0.0268, 0.0193], [-0.0145, -0.0049, 0.0295], [-0.0108, 0.0386, 0.0002], [-0.0164, 0.0253, -0.0308], [0.0102, -0.0279, 0.0512], [0.0135, -0.0336, -0.0038], [-0.0021, -0.0047, -0.0015], [-0.0117, 0.0059, 0.002], [0.0006, -0.0092, 0.0], [-0.0038, 0.0023, 0.0055], [0.0025, -0.0046, -0.0034], [-0.0092, -0.0053, 0.0003], [-0.0034, 0.0062, -0.0015], [0.0097, -0.0045, -0.0264], [0.0109, -0.0102, -0.0218]],
 "work": [[0.0002], [0.0011], [0.0005], [0.0043], [0.0008], [0.0007], [0.0008], [0.0003], [0.0024], [0.0006], [0.0], [0.0005], [0.0002], [0.0001], [0.0002], [0.0002], [-0.0001], [0.0011], [0.001]]}

Sum of the work: 0.0152 hartree. Energy above the relaxed shape: 0.0154 hartree

## COCC[C@H](COC)OC(C)=O

{"atoms": ["C", "O", "C", "C", "C", "C", "O", "C", "O", "C", "C", "O", "H", "H", "H", "H", "H", "H", "H", "H", "H", "H", "H", "H", "H", "H", "H", "H"],
 "positions": [[-6.5, 0.274, -4.018], [-4.474, -0.915, -2.268], [-4.363, 0.362, -0.077], [-1.96, -1.249, 1.1], [0.638, -0.973, -0.081], [2.452, -2.486, 1.191], [2.506, -1.62, 3.993], [4.563, -3.172, 5.014], [1.158, 1.565, -0.293], [2.951, 2.672, -1.823], [3.061, 5.109, -1.625], [3.843, 1.134, -3.946], [-6.042, 1.948, -4.044], [-8.355, 0.135, -2.991], [-6.596, -0.587, -5.988], [-6.276, 0.051, 0.734], [-3.817, 2.182, -0.339], [-1.969, -0.208, 3.52], [-2.669, -2.995, 1.196], [0.061, -1.386, -2.316], [1.921, -4.808, 0.525], [4.257, -2.042, 0.273], [4.5, -3.041, 6.613], [4.235, -5.13, 4.945], [6.584, -3.12, 4.269], [3.943, 5.448, 0.172], [1.386, 6.124, -2.014], [4.178, 6.26, -2.806]],
 "relaxed_positions": [[-6.477, 0.299, -3.855], [-4.564, -0.91, -2.457], [-4.212, 0.247, -0.078], [-2.095, -1.101, 1.285], [0.405, -0.908, -0.096], [2.453, -2.502, 1.097], [2.633, -1.93, 3.689], [4.585, -3.315, 4.853], [1.102, 1.728, -0.052], [2.713, 2.503, -1.856], [3.235, 5.277, -1.601], [3.601, 1.135, -3.445], [-5.998, 2.277, -4.222], [-8.286, 0.236, -2.85], [-6.662, -0.696, -5.639], [-5.959, 0.131, 1.028], [-3.75, 2.25, -0.327], [-1.879, -0.323, 3.18], [-2.578, -3.096, 1.477], [0.193, -1.488, -2.059], [1.963, -4.5, 0.828], [4.255, -2.151, 0.145], [4.648, -2.751, 6.824], [4.228, -5.35, 4.737], [6.411, -2.915, 3.969], [3.933, 5.677, 0.29], [1.489, 6.334, -1.858], [4.613, 5.846, -3.006]],
 "forces": [[-0.0328, -0.1883, 0.0287], [-0.0445, -0.0109, -0.1132], [0.0293, -0.0795, 0.0316], [-0.0315, 0.1439, 0.0944], [-0.0988, -0.0014, -0.1001], [0.023, -0.0483, 0.0117], [0.0421, -0.0599, -0.0615], [0.0189, -0.0211, -0.2905], [0.0418, 0.0738, 0.0159], [-0.019, -0.2946, -0.1531], [0.0344, 0.1649, 0.0255], [-0.0382, 0.09, 0.1289], [0.0463, 0.178, -0.0129], [0.0148, -0.0052, -0.0124], [0.0072, 0.0054, 0.034], [0.0179, 0.011, 0.0224], [0.0099, 0.0631, -0.0008], [0.0072, -0.0391, -0.0701], [-0.0149, -0.0725, 0.0066], [0.0301, -0.0142, 0.0528], [0.0163, 0.0653, 0.0377], [0.0049, -0.008, 0.0122], [-0.0017, 0.0538, 0.3225], [-0.0195, -0.0329, -0.0228], [-0.0286, 0.0213, 0.0011], [-0.0113, 0.0145, 0.0205], [-0.0331, 0.0013, 0.0181], [0.0299, -0.0105, -0.0273]],
 "work": [[-0.0004], [0.0127], [0.0068], [0.0215], [0.0122], [-0.0002], [0.0213], [0.0251], [0.0068], [0.0297], [0.0172], [0.037], [0.0314], [-0.0006], [0.0054], [0.0066], [0.0025], [0.0145], [0.0039], [0.0095], [0.0161], [-0.0003], [0.0417], [0.0061], [0.0045], [0.0029], [-0.0002], [0.0114]]}

Sum of the work: 0.3449 hartree. Energy above the relaxed shape: 0.3619 hartree

## CC(=O)N/C=C/[S@](C)=O

{"atoms": ["C", "C", "O", "N", "C", "C", "S", "C", "O", "H", "H", "H", "H", "H", "H", "H", "H", "H"],
 "positions": [[0.241, -3.783, 5.454], [0.72, -2.882, 2.514], [2.275, -3.24, 1.619], [-1.679, -0.686, 2.121], [-1.881, 0.22, 0.151], [-0.055, 0.012, -1.822], [-0.974, 1.987, -4.975], [1.39, 4.315, -5.111], [-3.5, 3.442, -4.214], [2.189, -3.878, 6.02], [-0.471, -5.576, 5.205], [-1.053, -2.752, 6.461], [-2.656, -0.769, 3.479], [-3.151, 1.385, -0.629], [1.871, -0.876, -2.05], [1.506, 5.029, -3.33], [3.504, 3.203, -4.836], [1.754, 5.138, -6.941]],
 "relaxed_positions": [[0.277, -3.792, 5.378], [0.564, -2.581, 2.816], [2.376, -2.967, 1.461], [-1.409, -1.05, 2.108], [-1.653, 0.216, -0.181], [-0.067, 0.161, -2.141], [-0.989, 1.904, -4.844], [1.633, 4.065, -4.803], [-3.262, 3.39, -4.143], [2.126, -3.893, 6.264], [-0.416, -5.713, 5.123], [-1.026, -2.778, 6.603], [-2.82, -0.822, 3.354], [-3.336, 1.371, -0.334], [1.642, -0.945, -2.24], [1.576, 5.103, -3.032], [3.385, 3.003, -4.984], [1.396, 5.33, -6.403]],
 "forces": [[0.0377, 0.0035, -0.0716], [-0.6695, 0.1713, 0.4736], [0.6311, -0.1401, -0.4137], [0.1577, -0.162, 0.1419], [0.075, 0.0912, -0.3091], [-0.0025, 0.0275, -0.0292], [-0.0614, -0.0136, 0.046], [0.0865, -0.0759, -0.0137], [0.0573, -0.0294, -0.0145], [0.0011, 0.0021, 0.0181], [-0.0139, -0.046, 0.0015], [-0.0211, 0.0316, 0.0255], [-0.0985, -0.001, 0.1173], [-0.0701, 0.0469, -0.0098], [-0.0307, 0.0109, 0.0065], [-0.0082, 0.0526, 0.0405], [-0.0549, 0.0135, -0.0133], [-0.0155, 0.0169, 0.0039]],
 "work": [[0.0034], [0.1495], [0.0454], [0.0499], [0.0597], [0.0067], [0.004], [0.0179], [0.0071], [0.0022], [0.0027], [0.0011], [0.0008], [0.0047], [0.0025], [0.0077], [0.0029], [0.0054]]}

Sum of the work: 0.3736 hartree. Energy above the relaxed shape: 0.3487 hartree

## COCSSCCC(C)=O

{"atoms": ["C", "O", "C", "S", "S", "C", "C", "C", "C", "O", "H", "H", "H", "H", "H", "H", "H", "H", "H", "H", "H", "H"],
 "positions": [[4.367, -1.735, 1.607], [2.256, -2.51, 0.047], [0.639, -4.236, 1.208], [-1.339, -2.939, 3.833], [-4.23, -1.433, 1.982], [-3.42, 1.922, 1.903], [-1.34, 2.673, 0.145], [-2.049, 2.218, -2.633], [0.112, 1.951, -4.412], [-4.168, 2.099, -3.269], [5.355, -3.393, 2.142], [5.455, -0.448, 0.472], [3.665, -0.727, 3.298], [-0.625, -4.96, -0.127], [1.765, -5.722, 2.117], [-3.072, 2.571, 3.913], [-5.246, 2.894, 1.316], [-0.859, 4.654, 0.336], [0.363, 1.563, 0.535], [1.482, 3.473, -4.154], [-0.454, 1.843, -6.338], [1.228, 0.217, -3.91]],
 "relaxed_positions": [[4.314, -1.732, 1.571], [2.254, -2.491, 0.043], [0.664, -4.215, 1.259], [-1.254, -2.97, 3.836], [-4.246, -1.372, 2.017], [-3.468, 1.97, 1.935], [-1.338, 2.63, 0.149], [-2.014, 2.193, -2.603], [0.171, 1.951, -4.4], [-4.193, 2.064, -3.291], [5.457, -3.364, 2.117], [5.453, -0.45, 0.445], [3.661, -0.766, 3.273], [-0.617, -4.967, -0.158], [1.757, -5.747, 2.123], [-3.058, 2.576, 3.856], [-5.226, 2.849, 1.32], [-0.858, 4.635, 0.338], [0.363, 1.563, 0.605], [1.479, 3.526, -4.151], [-0.505, 1.889, -6.336], [1.202, 0.225, -3.942]],
 "forces": [[-0.0387, 0.0093, -0.0025], [0.005, 0.008, 0.0001], [0.0242, 0.0164, 0.0364], [0.02, -0.014, -0.0006], [-0.0113, 0.0158, -0.0086], [-0.0314, 0.0234, 0.0227], [0.0092, -0.0162, -0.0105], [0.0536, 0.0056, 0.0271], [0.0304, -0.015, 0.0126], [-0.0626, -0.0038, -0.0206], [0.0165, -0.0135, 0.0065], [0.0064, 0.0004, -0.0034], [0.0035, -0.0053, -0.006], [-0.0169, -0.0098, -0.0215], [-0.0043, -0.002, -0.0006], [-0.0009, -0.0099, -0.0231], [0.0204, -0.0144, 0.0055], [0.0007, 0.0062, 0.0023], [-0.0009, 0.0036, 0.0005], [-0.0029, 0.0029, -0.0003], [-0.0071, 0.0002, -0.0131], [-0.0129, 0.0118, -0.003]],
 "work": [[0.0011], [0.0001], [0.0014], [0.0011], [0.0004], [0.0017], [0.0003], [0.0013], [0.001], [0.0011], [0.0006], [0.0], [0.0002], [0.0003], [0.0], [0.0006], [0.0005], [-0.0001], [0.0], [0.0001], [0.0002], [0.0003]]}

Sum of the work: 0.0121 hartree. Energy above the relaxed shape: 0.0121 hartree